## Computed proton affinities (isolated molecules, 298.15 K, from a machine-learned potential, ±0.5 kcal/mol)

### O=Cc1cccc(O)n1

ion formed           atom  proton affinity (kcal/mol)
O=Cc1cccc(O)[nH+]1   N     214.7
Oc1cccc(C=[OH+])n1   O     200.7
O=Cc1cccc([OH2+])n1  O     169.7

### Oc1cccc(Br)n1

ion formed          atom  proton affinity (kcal/mol)
Oc1cccc(Br)[nH+]1   N     212.8
[OH2+]c1cccc(Br)n1  O     171.6

### Oc1cccc(O)n1

ion formed         atom  proton affinity (kcal/mol)
Oc1cccc(O)[nH+]1   N     214.9
Oc1cccc([OH2+])n1  O     174.9

### Oc1cccc(S)n1

ion formed         atom  proton affinity (kcal/mol)
Oc1cccc(S)[nH+]1   N     216.1
Oc1cccc([SH2+])n1  S     186.5
[OH2+]c1cccc(S)n1  O     175.0